# Electron affinities of radicals (calculated, gas phase, 298.15 K, machine-learned potential, ±0.5 kcal/mol)

{"radical": "[CH2]S(=O)(=O)COC(=N)CF", "anion": "[CH2-]S(=O)(=O)COC(=N)CF", "electron_affinity_kcal_per_mol": 57.8}
{"radical": "CS(=O)(=O)[CH]OC(=N)CF", "anion": "CS(=O)(=O)[CH-]OC(=N)CF", "electron_affinity_kcal_per_mol": 55.1}
{"radical": "CC=Cc1cccc([NH])c1", "anion": "CC=Cc1cccc([NH-])c1", "electron_affinity_kcal_per_mol": 39.1}
{"radical": "[CH2]S(=O)(=O)C=CN(C)CCO", "anion": "[CH2-]S(=O)(=O)C=CN(C)CCO", "electron_affinity_kcal_per_mol": 49.4}
{"radical": "CN(C=CS(C)(=O)=O)CC[O]", "anion": "CN(C=CS(C)(=O)=O)CC[O-]", "electron_affinity_kcal_per_mol": 62.7}
{"radical": "[CH2]C(=O)Nc1cccnc1C(C)=O", "anion": "[CH2-]C(=O)Nc1cccnc1C(C)=O", "electron_affinity_kcal_per_mol": 50.2}
{"radical": "CC(=O)[N]c1cccnc1C(C)=O", "anion": "CC(=O)[N-]c1cccnc1C(C)=O", "electron_affinity_kcal_per_mol": 70.1}
{"radical": "[CH2]C(=O)c1ncccc1NC(C)=O", "anion": "[CH2-]C(=O)c1ncccc1NC(C)=O", "electron_affinity_kcal_per_mol": 61.0}